**Bond dissociation enthalpies, calculated (gas phase, 298.15 K, some bonds left out, ±0.5 kcal/mol)**

**SC=CBr**

bond	radicals formed	bond dissociation enthalpy (kcal/mol)
C-H	SC=[C]Br + [H]	109.5
C-H	S[C]=CBr + [H]	104.9
C-S	[SH] + [CH]=CBr	86.9
C-Br	[CH]=CS + [Br]	81.6
S-H	[S]C=CBr + [H]	81.1

**Nc1cscc1[N+](=O)[O-]**

bond	radicals formed	bond dissociation enthalpy (kcal/mol)
C-H	Nc1cs[c]c1[N+](=O)[O-] + [H]	120.4
C-H	Nc1[c]scc1[N+](=O)[O-] + [H]	117.5
C-N	[NH2] + O=[N+]([O-])c1[c]csc1	109.0
N-H	[NH]c1cscc1[N+](=O)[O-] + [H]	92.2
C-N	Nc1[c]csc1 + O=[N+][O-]	76.9

**COOC(=O)CC(=O)O**

bond	radicals formed	bond dissociation enthalpy (kcal/mol)
O-H	COOC(=O)CC([O])=O + [H]	111.0
C-O	COOC(=O)C[C]=O + [OH]	109.4
C-H	COOC(=O)[CH]C(=O)O + [H]	94.1
C-C	[CH2]C(=O)OOC + O=[C]O	86.7
C-O	CO[O] + O=[C]CC(=O)O	78.1
C-O	[CH3] + [O]OC(=O)CC(=O)O	75.3
O-O	C[O] + [O]C(=O)CC(=O)O	38.4

**CC(=O)SCN(C)C**

bond	radicals formed	bond dissociation enthalpy (kcal/mol)
C-H	[CH2]C(=O)SCN(C)C + [H]	96.9
C-H	[CH2]N(C)CSC(C)=O + [H]	92.8
C-H	CC(=O)S[CH]N(C)C + [H]	92.3
C-C	[CH3] + CN(C)CS[C]=O	82.9
C-N	C[N]CSC(C)=O + [CH3]	81.5
C-N	[CH2]SC(C)=O + C[N]C	76.0
C-S	C[C]=O + CN(C)C[S]	75.6
C-S	CC(=O)[S] + [CH2]N(C)C	71.6

**CC=CC(C)=O**

bond	radicals formed	bond dissociation enthalpy (kcal/mol)
C-H	CC=[C]C(C)=O + [H]	110.3
C-H	C[C]=CC(C)=O + [H]	107.4
C-C	[CH3] + [CH]=CC(C)=O	102.1
C-C	[CH]=CC + C[C]=O	96.8
C-H	[CH2]C(=O)C=CC + [H]	96.2
C-H	[CH2]C=CC(C)=O + [H]	85.1
C-C	CC=C[C]=O + [CH3]	83.8

**CSCC=NCC(C)C**

bond	radicals formed	bond dissociation enthalpy (kcal/mol)
C-H	[CH2]C(C)CN=CCSC + [H]	101.8
C-H	CSC[C]=NCC(C)C + [H]	97.7
C-H	CSCC=NC[C](C)C + [H]	97.3
C-H	[CH2]SCC=NCC(C)C + [H]	93.8
C-C	C[CH]CN=CCSC + [CH3]	89.4
C-H	CSCC=N[CH]C(C)C + [H]	87.0
C-H	CS[CH]C=NCC(C)C + [H]	84.4
C-C	[CH2]SC + [CH]=NCC(C)C	83.4
C-C	[CH2]N=CCSC + C[CH]C	76.9
C-N	CSCC=[N] + [CH2]C(C)C	76.5
C-S	[CH3] + CC(C)CN=CC[S]	74.7
C-S	C[S] + [CH2]C=NCC(C)C	62.8

**NCc1cc(=O)cco1**

bond	radicals formed	bond dissociation enthalpy (kcal/mol)
C-H	NCc1cc(=O)[c]co1 + [H]	116.5
C-H	NCc1[c]c(=O)cco1 + [H]	115.8
C-H	NCc1cc(=O)c[c]o1 + [H]	112.5
N-H	[NH]Cc1cc(=O)cco1 + [H]	100.9
C-C	[CH2]N + O=c1c[c]occ1	98.7
C-H	N[CH]c1cc(=O)cco1 + [H]	80.1
C-N	[NH2] + [CH2]c1cc(=O)cco1	74.0

**OCc1csc(O)n1**

bond	radicals formed	bond dissociation enthalpy (kcal/mol)
C-H	OCc1[c]sc(O)n1 + [H]	119.1
C-O	OCc1cs[c]n1 + [OH]	113.4
O-H	[O]Cc1csc(O)n1 + [H]	105.5
C-C	[CH2]O + Oc1n[c]cs1	103.2
C-H	O[CH]c1csc(O)n1 + [H]	81.3
C-O	[OH] + [CH2]c1csc(O)n1	81.1
O-H	[O]c1nc(CO)cs1 + [H]	78.7